Bonds broken and formed (computed, isolated molecules, 298.15 K, bond dissociation enthalpies in kJ/mol, ±2 kJ/mol)

CCOc1nnon1 + OO → Oc1nnon1 + CCOO: ΔH -7 kJ/mol
  broken: C-O in CCOc1nnon1 478, O-O in OO 210
  formed: C-O in Oc1nnon1 510, O-O in CCOO 185